**Electron affinities of radicals (computed, gas phase, 298.15 K, from a machine-learned potential, ±2 kJ/mol)**

radical,anion,electron affinity (kJ/mol)
CSc1nc(C[NH])cs1,CSc1nc(C[NH-])cs1,109.7
C[C](CCN(C)C)C(N)=O,C[C-](CCN(C)C)C(N)=O,123.9
CN(C)[CH]C(=O)C=CCBr,CN(C)[CH-]C(=O)C=CCBr,154.7
[NH]CNC(CC(O)Cl)Sc1nnncc1F,[NH-]CNC(CC(O)Cl)Sc1nnncc1F,191.1
CC(=O)NC(=O)C[CH]C(N)=O,CC(=O)NC(=O)C[CH-]C(N)=O,225.9
[CH2]S(=O)c1ccc(C(N)=O)o1,[CH2-]S(=O)c1ccc(C(N)=O)o1,233.2
N#CCC(=O)C=CCC[O],N#CCC(=O)C=CCC[O-],257.4
CC(=O)NC(=O)[CH]CC(N)=O,CC(=O)NC(=O)[CH-]CC(N)=O,258.7
CC(CCN(C)C)C([NH])=O,CC(CCN(C)C)C([NH-])=O,265.6
[CH2]C(=O)NC(=O)CCC(N)=O,[CH2-]C(=O)NC(=O)CCC(N)=O,265.8
[C]#CCC1C=COC=C1,[C-]#CCC1C=COC=C1,293.9
C#Cc1cccc(S(=O)(=O)[N]CC)c1,C#Cc1cccc(S(=O)(=O)[N-]CC)c1,308.8
C1=NC(OC2OCC3CCCNC3S2)=N[N]1,c1nc(OC2OCC3CCCNC3S2)n[n-]1,314.0
N#C[CH]C(=O)C=CCCO,N#C[CH-]C(=O)C=CCCO,322.4
CS(=O)c1ccc(C([NH])=O)o1,CS(=O)c1ccc(C([NH-])=O)o1,326.3
[O]B(O)C=CC(F)(F)F,[O-]B(O)C=CC(F)(F)F,348.4
[C]#Cc1cccc(S(=O)(=O)NCC)c1,[C-]#Cc1cccc(S(=O)(=O)NCC)c1,349.2
CC(=O)NC(=O)CCC([NH])=O,CC(=O)NC(=O)CCC([NH-])=O,352.5
CC(=O)[N]C(=O)CCC(N)=O,CC(=O)[N-]C(=O)CCC(N)=O,371.8